**Conformers, computed (gas phase, atoms numbered as in the SMILES, hydrogens last, ±0.1 kcal/mol)**

**C=C(C)/C=C/C=N\C(=O)O**

conformer: shape | ΔE (kcal/mol)
1: C1-C2-C4-C5 179°; C4-C5-C6-N7 -180°; C6-N7-C8-O9 -73°; N7-C8-O10-H19 175° | 0.00
2: C1-C2-C4-C5 -179°; C4-C5-C6-N7 179°; C6-N7-C8-O9 48°; N7-C8-O10-H19 -2° | 1.11
3: C1-C2-C4-C5 -31°; C4-C5-C6-N7 -180°; C6-N7-C8-O9 73°; N7-C8-O10-H19 -175° | 3.25
4: C1-C2-C4-C5 -32°; C4-C5-C6-N7 -178°; C6-N7-C8-O9 -78°; N7-C8-O10-H19 175° | 3.37
5: C1-C2-C4-C5 -29°; C4-C5-C6-N7 -180°; C6-N7-C8-O9 49°; N7-C8-O10-H19 -2° | 4.44

**C=C(C)/C=C\C=N\C(=O)O**

1: C1-C2-C4-C5 -180°; C4-C5-C6-N7 180°; C6-N7-C8-O9 0°; N7-C8-O10-H19 0° | 0.00
2: C1-C2-C4-C5 -180°; C4-C5-C6-N7 -179°; C6-N7-C8-O9 1°; N7-C8-O10-H19 -180° | 0.27
3: C1-C2-C4-C5 -46°; C4-C5-C6-N7 173°; C6-N7-C8-O9 35°; N7-C8-O10-H19 -179° | 0.56
4: C1-C2-C4-C5 -47°; C4-C5-C6-N7 174°; C6-N7-C8-O9 7°; N7-C8-O10-H19 0° | 0.64

**C=C(C)/C=C/C=N/C(C)=O**

1: C1-C2-C4-C5 180°; C4-C5-C6-N7 -180°; C6-N7-C8-C9 -142° | 0.00
2: C1-C2-C4-C5 180°; C4-C5-C6-N7 180°; C6-N7-C8-C9 -179° | 0.77
3: C1-C2-C4-C5 180°; C4-C5-C6-N7 -3°; C6-N7-C8-C9 -142° | 2.44
4: C1-C2-C4-C5 -180°; C4-C5-C6-N7 0°; C6-N7-C8-C9 180° | 3.21
5: C1-C2-C4-C5 -31°; C4-C5-C6-N7 179°; C6-N7-C8-C9 140° | 3.27